## Bonds broken and formed (computed, isolated molecules, 298.15 K, bond dissociation enthalpies in kJ/mol, machine-learned potential, ±2 kJ/mol)

CS(=O)(=O)c1nccc(Cc2ccccc2)n1 + OO (hydrogen peroxide) → Oc1ccccc1 (phenol) + CS(=O)(=O)c1nccc(CO)n1
Broken: C-C in CS(=O)(=O)c1nccc(Cc2ccccc2)n1 392.0, O-O in OO (hydrogen peroxide) 209.5
Formed: C-O in Oc1ccccc1 (phenol) 465.9, C-O in CS(=O)(=O)c1nccc(CO)n1 354.6
ΔH = 601.5 - 820.5 = -219.0 kJ/mol

CC(C#N)C(F)(F)F + N (ammonia) → N#CC(N)C(F)(F)F + C (methane)
Broken: C-C in CC(C#N)C(F)(F)F 364.3, N-H in N (ammonia) 448.6
Formed: C-N in N#CC(N)C(F)(F)F 339.2, C-H in C (methane) 438.0
ΔH = 812.9 - 777.2 = 35.7 kJ/mol

CCCOC(=O)C(O)[N+](=O)[O-] + S (hydrogen sulfide) → CCS + COC(=O)C(O)[N+](=O)[O-]
Broken: C-C in CCCOC(=O)C(O)[N+](=O)[O-] 383.2, S-H in S (hydrogen sulfide) 380.5
Formed: C-S in CCS 310.7, C-H in COC(=O)C(O)[N+](=O)[O-] 421.9
ΔH = 763.7 - 732.6 = 31.1 kJ/mol